**Calculated conformers (isolated molecules, atoms numbered as in the SMILES, hydrogens last, ±0.004 eV)**

OCCc1ccnc(OCCc2ccc3cnncc3c2)c1

conformer,shape,ΔE (eV)
1,H23-O1-C2-C3 -48°; O1-C2-C3-C4 60°; C2-C3-C4-C5 -96°; N7-C8-O9-C10 18°; C8-O9-C10-C11 66°,0.000
2,H23-O1-C2-C3 -62°; O1-C2-C3-C4 64°; C2-C3-C4-C5 84°; N7-C8-O9-C10 7°; C8-O9-C10-C11 95°,0.014
3,H23-O1-C2-C3 176°; O1-C2-C3-C4 -67°; C2-C3-C4-C5 81°; N7-C8-O9-C10 -1°; C8-O9-C10-C11 -81°,0.056
4,H23-O1-C2-C3 -67°; O1-C2-C3-C4 -176°; C2-C3-C4-C5 83°; N7-C8-O9-C10 0°; C8-O9-C10-C11 81°,0.062
5,H23-O1-C2-C3 67°; O1-C2-C3-C4 176°; C2-C3-C4-C5 -82°; N7-C8-O9-C10 1°; C8-O9-C10-C11 80°,0.062

OCCc1ccnc2ccccc12

conformer,shape,ΔE (eV)
1,H14-O1-C2-C3 -61°; O1-C2-C3-C4 64°; C2-C3-C4-C5 -97°,0.000
2,H14-O1-C2-C3 177°; O1-C2-C3-C4 178°; C2-C3-C4-C5 99°,0.037
3,H14-O1-C2-C3 -170°; O1-C2-C3-C4 67°; C2-C3-C4-C5 -97°,0.053
4,H14-O1-C2-C3 53°; O1-C2-C3-C4 -67°; C2-C3-C4-C5 -13°,0.069
5,H14-O1-C2-C3 -179°; O1-C2-C3-C4 180°; C2-C3-C4-C5 0°,0.078